Conformers (calculated, isolated molecules, atoms numbered as in the SMILES, hydrogens last, from a machine-learned potential, ±0.4 kJ/mol)

O=C(CCCl)O/N=C/c1ccc([N+](=O)[O-])cc1:

| conformer | shape | relative energy (kJ/mol) |
| --- | --- | --- |
| 1 | O1-C2-C3-C4 1°; C2-C3-C4-Cl5 180°; O1-C2-O6-N7 1°; C2-O6-N7-C8 -180°; N7-C8-C9-C10 -179° | 0.0 |
| 2 | O1-C2-C3-C4 -38°; C2-C3-C4-Cl5 -69°; O1-C2-O6-N7 -2°; C2-O6-N7-C8 176°; N7-C8-C9-C10 2° | 0.7 |
| 3 | O1-C2-C3-C4 0°; C2-C3-C4-Cl5 -180°; O1-C2-O6-N7 -180°; C2-O6-N7-C8 180°; N7-C8-C9-C10 0° | 1.1 |

O=C(CCCl)O/N=C\c1ccc([N+](=O)[O-])cc1:

| conformer | shape | relative energy (kJ/mol) |
| --- | --- | --- |
| 1 | O1-C2-C3-C4 0°; C2-C3-C4-Cl5 -179°; O1-C2-O6-N7 -180°; C2-O6-N7-C8 -178°; N7-C8-C9-C10 -6° | 0.0 |
| 2 | O1-C2-C3-C4 59°; C2-C3-C4-Cl5 66°; O1-C2-O6-N7 7°; C2-O6-N7-C8 -162°; N7-C8-C9-C10 30° | 3.0 |
| 3 | O1-C2-C3-C4 144°; C2-C3-C4-Cl5 -61°; O1-C2-O6-N7 7°; C2-O6-N7-C8 -170°; N7-C8-C9-C10 37° | 3.5 |
| 4 | O1-C2-C3-C4 0°; C2-C3-C4-Cl5 179°; O1-C2-O6-N7 -1°; C2-O6-N7-C8 177°; N7-C8-C9-C10 12° | 4.4 |

O=C(CCCl)O/N=C/c1ccco1:

| conformer | shape | relative energy (kJ/mol) |
| --- | --- | --- |
| 1 | O1-C2-C3-C4 0°; C2-C3-C4-Cl5 180°; O1-C2-O6-N7 -180°; C2-O6-N7-C8 180°; N7-C8-C9-C10 180° | 0.0 |
| 2 | O1-C2-C3-C4 0°; C2-C3-C4-Cl5 -180°; O1-C2-O6-N7 -180°; C2-O6-N7-C8 180°; N7-C8-C9-C10 0° | 0.4 |
| 3 | O1-C2-C3-C4 0°; C2-C3-C4-Cl5 180°; O1-C2-O6-N7 0°; C2-O6-N7-C8 -180°; N7-C8-C9-C10 0° | 0.9 |
| 4 | O1-C2-C3-C4 3°; C2-C3-C4-Cl5 180°; O1-C2-O6-N7 1°; C2-O6-N7-C8 -179°; N7-C8-C9-C10 -179° | 3.5 |
| 5 | O1-C2-C3-C4 -10°; C2-C3-C4-Cl5 -74°; O1-C2-O6-N7 -176°; C2-O6-N7-C8 -178°; N7-C8-C9-C10 -180° | 3.5 |

O=C(CCCl)O/N=C/c1cccs1:

| conformer | shape | relative energy (kJ/mol) |
| --- | --- | --- |
| 1 | O1-C2-C3-C4 2°; C2-C3-C4-Cl5 180°; O1-C2-O6-N7 179°; C2-O6-N7-C8 178°; N7-C8-C9-C10 179° | 0.0 |
| 2 | O1-C2-C3-C4 0°; C2-C3-C4-Cl5 -180°; O1-C2-O6-N7 0°; C2-O6-N7-C8 -180°; N7-C8-C9-C10 180° | 1.7 |
| 3 | O1-C2-C3-C4 36°; C2-C3-C4-Cl5 71°; O1-C2-O6-N7 4°; C2-O6-N7-C8 -174°; N7-C8-C9-C10 180° | 2.9 |
| 4 | O1-C2-C3-C4 -11°; C2-C3-C4-Cl5 -75°; O1-C2-O6-N7 -175°; C2-O6-N7-C8 -179°; N7-C8-C9-C10 -180° | 3.6 |
| 5 | O1-C2-C3-C4 100°; C2-C3-C4-Cl5 -178°; O1-C2-O6-N7 -179°; C2-O6-N7-C8 -176°; N7-C8-C9-C10 -179° | 5.1 |

O=C(CCCl)O/N=C/c1ccncc1:

| conformer | shape | relative energy (kJ/mol) |
| --- | --- | --- |
| 1 | O1-C2-C3-C4 0°; C2-C3-C4-Cl5 180°; O1-C2-O6-N7 0°; C2-O6-N7-C8 -180°; N7-C8-C9-C10 180° | 0.0 |
| 2 | O1-C2-C3-C4 0°; C2-C3-C4-Cl5 -180°; O1-C2-O6-N7 180°; C2-O6-N7-C8 180°; N7-C8-C9-C10 -179° | 0.4 |
| 3 | O1-C2-C3-C4 -38°; C2-C3-C4-Cl5 -70°; O1-C2-O6-N7 -5°; C2-O6-N7-C8 170°; N7-C8-C9-C10 177° | 1.0 |
| 4 | O1-C2-C3-C4 27°; C2-C3-C4-Cl5 71°; O1-C2-O6-N7 1°; C2-O6-N7-C8 178°; N7-C8-C9-C10 -2° | 1.1 |

O=C(CCCl)O/N=C\c1ccncc1:

| conformer | shape | relative energy (kJ/mol) |
| --- | --- | --- |
| 1 | O1-C2-C3-C4 -1°; C2-C3-C4-Cl5 -179°; O1-C2-O6-N7 -180°; C2-O6-N7-C8 -179°; N7-C8-C9-C10 177° | 0.0 |
| 2 | O1-C2-C3-C4 13°; C2-C3-C4-Cl5 73°; O1-C2-O6-N7 174°; C2-O6-N7-C8 178°; N7-C8-C9-C10 1° | 3.2 |
| 3 | O1-C2-C3-C4 -1°; C2-C3-C4-Cl5 179°; O1-C2-O6-N7 -1°; C2-O6-N7-C8 178°; N7-C8-C9-C10 9° | 4.2 |
| 4 | O1-C2-C3-C4 49°; C2-C3-C4-Cl5 68°; O1-C2-O6-N7 7°; C2-O6-N7-C8 -168°; N7-C8-C9-C10 -159° | 4.4 |